Relaxed molecules, computed positions (Å). Atoms in the order of the SMILES, hydrogens last

atom	x (Å)	y (Å)	z (Å)
C1	1.490	-3.652	-0.073
O2	1.510	-2.337	0.496
C3	1.087	-1.374	-0.323
O4	0.747	-1.559	-1.466
C5	1.149	-0.022	0.342
C6	0.107	0.928	-0.236
C7	0.464	2.400	-0.032
O8	0.827	2.701	1.291
S9	-1.475	0.550	0.518
C10	-2.662	1.084	-0.674
O11	-1.620	1.384	1.686
O12	-1.590	-0.872	0.658
H13	0.477	-3.914	-0.365
H14	1.848	-4.311	0.709
H15	2.138	-3.697	-0.944
H16	2.139	0.396	0.147
H17	1.060	-0.129	1.419
H18	-0.012	0.711	-1.300
H19	1.333	2.620	-0.653
H20	-0.357	3.037	-0.377
H21	0.055	2.514	1.839
H22	-2.519	2.141	-0.882
H23	-2.558	0.479	-1.569
H24	-3.633	0.921	-0.211

Bonds of each atom but hydrogen, with their lengths:
C1: O2 1.433, H13 1.086, H14 1.083, H15 1.087
O2: C1 1.433, C3 1.333
C3: O2 1.333, O4 1.207, C5 1.508
O4: C3 1.207
C5: C3 1.508, C6 1.524, H16 1.092, H17 1.086
C6: C5 1.524, C7 1.528, S9 1.793, H18 1.092
C7: C6 1.528, O8 1.405, H19 1.091, H20 1.095
O8: C7 1.405, H21 0.965
S9: C6 1.793, C10 1.765, O11 1.442, O12 1.433
C10: S9 1.765, H22 1.087, H23 1.085, H24 1.088
O11: S9 1.442
O12: S9 1.433

Double bonds: C3=O4, S9=O11, S9=O12

SMILES: COC(=O)C[C@H](CO)S(C)(=O)=O

atom	x (Å)	y (Å)	z (Å)
C1	-2.732	-1.575	0.845
C2	-1.870	-0.685	-0.056
Si3	-0.327	-1.568	-0.610
O4	0.634	-0.691	-1.605
C5	1.693	0.146	-1.169
C6	1.208	1.431	-0.570
C7	0.890	1.481	0.898
C8	2.123	2.161	0.370
H9	-3.036	-2.487	0.328
H10	-3.637	-1.063	1.166
H11	-2.187	-1.875	1.741
H12	-2.435	-0.379	-0.940
H13	-1.591	0.231	0.467
H14	0.459	-1.964	0.587
H15	-0.715	-2.779	-1.360
H16	2.312	0.344	-2.044
H17	2.310	-0.382	-0.433
H18	0.594	2.035	-1.224
H19	1.026	0.573	1.467
H20	0.069	2.103	1.219
H21	3.077	1.704	0.590
H22	2.133	3.238	0.333

Bonds of each atom but hydrogen, with their lengths:
C1: C2 1.532, H9 1.092, H10 1.088, H11 1.091
C2: C1 1.532, Si3 1.862, H12 1.093, H13 1.091
Si3: C2 1.862, O4 1.638, H14 1.486, H15 1.476
O4: Si3 1.638, C5 1.419
C5: O4 1.419, C6 1.498, H16 1.090, H17 1.096
C6: C5 1.498, C7 1.503, C8 1.501, H18 1.081
C7: C6 1.503, C8 1.504, H19 1.080, H20 1.079
C8: C6 1.501, C7 1.504, H21 1.080, H22 1.078

SMILES: CC[SiH2]OCC1CC1

atom	x (Å)	y (Å)	z (Å)
C1	-1.552	-2.961	-2.121
S2	-1.047	-1.305	-1.624
C3	-0.313	-1.675	-0.093
C4	0.255	-0.784	0.742
C5	0.330	0.630	0.462
N6	0.889	1.435	1.290
C7	0.876	2.804	0.858
N8	1.501	3.580	1.770
O9	0.387	3.221	-0.171
H10	-2.268	-3.373	-1.416
H11	-2.028	-2.857	-3.092
H12	-0.689	-3.613	-2.217
H13	-0.334	-2.723	0.182
H14	0.685	-1.128	1.673
H15	-0.094	1.014	-0.467
H16	1.854	3.165	2.609
H17	1.550	4.569	1.618

Bonds of each atom but hydrogen, with their lengths:
C1: S2 1.801, H10 1.086, H11 1.086, H12 1.086
S2: C1 1.801, C3 1.738
C3: S2 1.738, C4 1.347, H13 1.084
C4: C3 1.347, C5 1.443, H14 1.082
C5: C4 1.443, N6 1.283, H15 1.091
N6: C5 1.283, C7 1.436
C7: N6 1.436, N8 1.351, O9 1.213
N8: C7 1.351, H16 1.000, H17 1.002
O9: C7 1.213

Double bonds: C3=C4, C5=N6, C7=O9

SMILES: CS/C=C\C=N\C(N)=O